Computed conformers of CC(=O)Nc1cc(C(C)=O)[nH]n1 (gas phase, atoms numbered as in the SMILES, hydrogens last, from a machine-learned potential, ±0.1 kcal/mol)

conformer: shape, energy above the lowest (kcal/mol)
1: C1-C2-N4-C5 179°; C2-N4-C5-C6 1°; C6-C7-C8-C9 -1°, 0.00
2: C1-C2-N4-C5 0°; C2-N4-C5-C6 0°; C6-C7-C8-C9 0°, 4.23
3: C1-C2-N4-C5 0°; C2-N4-C5-C6 -180°; C6-C7-C8-C9 0°, 4.31
4: C1-C2-N4-C5 179°; C2-N4-C5-C6 1°; C6-C7-C8-C9 180°, 4.33
5: C1-C2-N4-C5 -1°; C2-N4-C5-C6 1°; C6-C7-C8-C9 -180°, 7.11